## Conformers, computed (isolated molecules, atoms numbered as in the SMILES, hydrogens last, machine-learned potential, ±0.4 kJ/mol)

### CS/C=C/[C@@H]1C[C@@H]1[SiH3]

{"conformer": "1", "shape": "C1-S2-C3-C4 139°; C3-C4-C5-C6 -148°", "energy_above_the_lowest_kj_per_mol": 0.00}
{"conformer": "2", "shape": "C1-S2-C3-C4 -140°; C3-C4-C5-C6 -150°", "energy_above_the_lowest_kj_per_mol": 0.08}
{"conformer": "3", "shape": "C1-S2-C3-C4 149°; C3-C4-C5-C6 -15°", "energy_above_the_lowest_kj_per_mol": 2.47}
{"conformer": "4", "shape": "C1-S2-C3-C4 -145°; C3-C4-C5-C6 -23°", "energy_above_the_lowest_kj_per_mol": 2.62}
{"conformer": "5", "shape": "C1-S2-C3-C4 146°; C3-C4-C5-C6 126°", "energy_above_the_lowest_kj_per_mol": 5.32}

### CS/C=C/[C@@H]1C[C@H]1[SiH3]

{"conformer": "1", "shape": "C1-S2-C3-C4 -140°; C3-C4-C5-C6 -150°", "energy_above_the_lowest_kj_per_mol": 0.00}
{"conformer": "2", "shape": "C1-S2-C3-C4 -146°; C3-C4-C5-C6 88°", "energy_above_the_lowest_kj_per_mol": 4.85}
{"conformer": "3", "shape": "C1-S2-C3-C4 143°; C3-C4-C5-C6 -19°", "energy_above_the_lowest_kj_per_mol": 4.99}
{"conformer": "4", "shape": "C1-S2-C3-C4 147°; C3-C4-C5-C6 99°", "energy_above_the_lowest_kj_per_mol": 5.54}
{"conformer": "5", "shape": "C1-S2-C3-C4 -175°; C3-C4-C5-C6 -25°", "energy_above_the_lowest_kj_per_mol": 7.01}

### CS/C=C\[C@@H]1C[C@H]1[SiH3]

{"conformer": "1", "shape": "C1-S2-C3-C4 158°; C3-C4-C5-C6 -156°", "energy_above_the_lowest_kj_per_mol": 0.00}
{"conformer": "2", "shape": "C1-S2-C3-C4 -176°; C3-C4-C5-C6 -149°", "energy_above_the_lowest_kj_per_mol": 0.55}
{"conformer": "3", "shape": "C1-S2-C3-C4 178°; C3-C4-C5-C6 131°", "energy_above_the_lowest_kj_per_mol": 4.78}
{"conformer": "4", "shape": "C1-S2-C3-C4 179°; C3-C4-C5-C6 151°", "energy_above_the_lowest_kj_per_mol": 5.41}
{"conformer": "5", "shape": "C1-S2-C3-C4 -179°; C3-C4-C5-C6 -79°", "energy_above_the_lowest_kj_per_mol": 7.44}

### CS/C=C/[C@@H]1C[C@@H]1c1ccccc1

{"conformer": "1", "shape": "C1-S2-C3-C4 -141°; C3-C4-C5-C6 -150°; C6-C7-C8-C9 -142°", "energy_above_the_lowest_kj_per_mol": 0.00}
{"conformer": "2", "shape": "C1-S2-C3-C4 -138°; C3-C4-C5-C6 -147°; C6-C7-C8-C9 -142°", "energy_above_the_lowest_kj_per_mol": 0.00}
{"conformer": "3", "shape": "C1-S2-C3-C4 138°; C3-C4-C5-C6 -145°; C6-C7-C8-C9 33°", "energy_above_the_lowest_kj_per_mol": 0.21}
{"conformer": "4", "shape": "C1-S2-C3-C4 -138°; C3-C4-C5-C6 -147°; C6-C7-C8-C9 -151°", "energy_above_the_lowest_kj_per_mol": 0.23}
{"conformer": "5", "shape": "C1-S2-C3-C4 -129°; C3-C4-C5-C6 1°; C6-C7-C8-C9 34°", "energy_above_the_lowest_kj_per_mol": 3.10}

### CS/C=C\[C@@H]1C[C@@H]1c1ccccc1

{"conformer": "1", "shape": "C1-S2-C3-C4 156°; C3-C4-C5-C6 -160°; C6-C7-C8-C9 40°", "energy_above_the_lowest_kj_per_mol": 0.00}
{"conformer": "2", "shape": "C1-S2-C3-C4 159°; C3-C4-C5-C6 -163°; C6-C7-C8-C9 39°", "energy_above_the_lowest_kj_per_mol": 0.05}
{"conformer": "3", "shape": "C1-S2-C3-C4 -159°; C3-C4-C5-C6 -137°; C6-C7-C8-C9 -159°", "energy_above_the_lowest_kj_per_mol": 0.41}
{"conformer": "4", "shape": "C1-S2-C3-C4 179°; C3-C4-C5-C6 -66°; C6-C7-C8-C9 10°", "energy_above_the_lowest_kj_per_mol": 5.65}

### CS/C=C/[C@@H]1C[C@@H]1c1cccs1

{"conformer": "1", "shape": "C1-S2-C3-C4 137°; C3-C4-C5-C6 -145°; C6-C7-C8-C9 29°", "energy_above_the_lowest_kj_per_mol": 0.00}
{"conformer": "2", "shape": "C1-S2-C3-C4 -141°; C3-C4-C5-C6 -151°; C6-C7-C8-C9 -130°", "energy_above_the_lowest_kj_per_mol": 1.90}
{"conformer": "3", "shape": "C1-S2-C3-C4 -131°; C3-C4-C5-C6 0°; C6-C7-C8-C9 26°", "energy_above_the_lowest_kj_per_mol": 2.05}
{"conformer": "4", "shape": "C1-S2-C3-C4 153°; C3-C4-C5-C6 119°; C6-C7-C8-C9 -4°", "energy_above_the_lowest_kj_per_mol": 5.73}